**Geometry (computed, isolated molecules, Å, at the energy minimum)**

F[C@H](Cl)S[C@@H]1NC[C@H](Cl)CS1, C5H8Cl2FNS2:

19
C5H8Cl2FNS2
F -0.280 3.618 -0.460
C 0.722 2.786 -0.052
Cl 2.243 3.680 -0.030
S 0.906 1.400 -1.174
C -0.710 0.617 -0.860
N -0.932 0.393 0.543
C -0.104 -0.632 1.167
C -0.180 -1.991 0.481
Cl 0.867 -3.130 1.385
C 0.288 -1.930 -0.957
S -0.804 -0.859 -1.927
H 0.491 2.457 0.955
H -1.486 1.283 -1.232
H -1.915 0.212 0.700
H 0.935 -0.299 1.155
H -0.411 -0.727 2.206
H -1.189 -2.396 0.532
H 1.316 -1.570 -1.005
H 0.240 -2.910 -1.426

Rotational constants (GHz): 1.078, 0.331, 0.292

FC(F)(Br)c1nnon1, C2BrF2N3O:

9
C2BrF2N3O
F -1.240 -1.754 0.252
C -0.234 -1.016 0.711
F 0.855 -1.786 0.788
Br -0.668 -0.370 2.477
C 0.024 0.133 -0.211
N 1.119 0.958 -0.092
N 1.030 1.812 -1.004
O -0.137 1.551 -1.729
N -0.749 0.473 -1.193

Rotational constants (GHz): 2.171, 0.777, 0.705

FC(F)(/C=C/c1cncc2nnccc12)c1nnon1, C11H6F2N6O:

26
C11H6F2N6O
F -1.560 -3.450 0.423
C -0.353 -2.862 0.654
F -0.277 -2.613 1.976
C -0.255 -1.609 -0.156
C -0.032 -0.416 0.396
C 0.101 0.823 -0.378
C 0.727 0.843 -1.603
N 0.884 1.946 -2.384
C 0.421 3.082 -1.928
C -0.225 3.206 -0.669
N -0.653 4.447 -0.309
N -1.262 4.610 0.827
C -1.467 3.535 1.638
C -1.065 2.259 1.346
C -0.395 2.060 0.127
C 0.710 -3.862 0.292
N 0.968 -4.210 -1.016
N 1.892 -5.058 -0.994
O 2.249 -5.269 0.335
N 1.476 -4.490 1.126
H -0.383 -1.744 -1.222
H 0.058 -0.349 1.473
H 1.159 -0.067 -2.000
H 0.537 3.970 -2.537
H -1.987 3.769 2.555
H -1.268 1.447 2.029

Rotational constants (GHz): 0.842, 0.152, 0.136

FC(F)(CC[C@H]1CCC[C@H]2CCC[C@H]21)c1nnn[nH]1, C13H20F2N4:

39
C13H20F2N4
F 1.858 3.321 1.966
C 2.338 2.434 1.039
F 3.669 2.315 1.299
C 1.665 1.097 1.169
C 0.153 1.171 0.998
C -0.534 -0.187 1.135
C -2.050 -0.020 1.051
C -2.773 -1.357 1.147
C -2.306 -2.296 0.042
C -0.799 -2.533 0.113
C -0.263 -3.215 -1.145
C -0.109 -2.076 -2.175
C -0.043 -0.766 -1.355
C -0.019 -1.210 0.118
C 2.178 3.076 -0.305
N 2.154 2.466 -1.464
N 2.011 3.452 -2.392
N 1.945 4.610 -1.829
N 2.049 4.391 -0.509
H 1.930 0.708 2.154
H 2.113 0.451 0.415
H -0.081 1.586 0.014
H -0.261 1.855 1.742
H -0.307 -0.580 2.134
H -2.313 0.464 0.105
H -2.380 0.653 1.846
H -2.565 -1.812 2.121
H -3.852 -1.208 1.090
H -2.564 -1.860 -0.928
H -2.825 -3.255 0.101
H -0.580 -3.113 1.013
H 0.712 -3.655 -0.929
H -0.913 -4.016 -1.497
H -0.955 -2.055 -2.861
H 0.784 -2.214 -2.783
H -0.923 -0.153 -1.552
H 0.823 -0.158 -1.613
H 1.017 -1.460 0.374
H 2.015 5.147 0.152

Rotational constants (GHz): 0.660, 0.203, 0.185